Relaxed molecules: calculated positions (Å); atoms in no particular order

atom	x (Å)	y (Å)	z (Å)
H1	-2.79	-0.54	-0.73
C2	-0.83	-0.56	0.05
H3	-2.13	1.04	-0.37
S4	2.63	0.28	0.81
H5	1.18	-1.61	1.09
N6	-1.46	0.30	-2.21
C7	1.50	1.10	1.94
H8	-1.97	1.06	-2.63
H9	0.63	1.48	1.41
C10	1.55	-1.05	0.24
H11	2.18	-1.69	-0.38
O12	-1.11	-0.99	1.16
H13	-1.63	-0.52	-2.77
H14	0.51	-0.12	-1.38
H15	2.04	1.93	2.39
H16	1.18	0.41	2.73
C17	-1.90	0.08	-0.83
N18	0.41	-0.60	-0.50

Bonds of each atom but hydrogen, with their lengths:
C2: O12 1.22, C17 1.53, N18 1.36
S4: C7 1.80, C10 1.81
N6: H8 1.01, H13 1.01, C17 1.47
C7: S4 1.80, H9 1.09, H15 1.09, H16 1.10
C10: S4 1.81, H5 1.08, H11 1.09, N18 1.43
O12: C2 1.22
C17: H1 1.09, C2 1.53, H3 1.09, N6 1.47
N18: C2 1.36, C10 1.43, H14 1.01

Double bond: C2=O12

SMILES: CSCNC(=O)CN

Atoms in the order of the SMILES: C7, S4, C10, N18, C2, O12, C17, N6


atom	x (Å)	y (Å)	z (Å)
H1	1.58	-2.51	-0.33
H2	-0.74	2.75	1.11
H3	2.44	-0.80	-1.89
C4	-0.04	0.13	0.78
H5	2.14	0.38	-4.03
H6	-0.99	3.65	2.70
H7	-0.21	0.79	-0.05
O8	0.44	-1.69	1.95
C9	-0.12	0.38	2.18
C10	0.57	-2.11	-0.43
C11	-0.85	-1.40	-2.38
H12	0.53	1.29	4.75
C13	1.47	-0.78	-2.36
C14	0.39	-1.43	-1.76
H15	-1.69	-1.90	-1.91
H16	-0.08	0.42	-5.13
C17	0.06	-0.09	-4.19
C18	-0.45	1.58	4.38
C19	-0.74	2.74	2.19
H20	-0.12	-2.96	-0.34
C21	-0.46	1.63	2.88
C22	-1.02	-0.74	-3.59
H23	-0.71	2.56	4.78
C24	1.30	-0.12	-3.57
C25	0.31	-1.18	0.71
H26	-1.16	0.84	4.74
N27	0.16	-0.69	2.88
H28	-1.99	-0.72	-4.06

Bonds of each atom but hydrogen, with their lengths:
C4: H7 1.07, C9 1.42, C25 1.36
O8: C25 1.35, N27 1.39
C9: C4 1.42, C21 1.47, N27 1.31
C10: H1 1.09, C14 1.50, H20 1.10, C25 1.49
C11: C14 1.39, H15 1.08, C22 1.39
C13: H3 1.08, C14 1.40, C24 1.39
C14: C10 1.50, C11 1.39, C13 1.40
C17: H16 1.08, C22 1.40, C24 1.39
C18: H12 1.09, C21 1.50, H23 1.09, H26 1.09
C19: H2 1.08, H6 1.07, C21 1.34
C21: C9 1.47, C18 1.50, C19 1.34
C22: C11 1.39, C17 1.40, H28 1.08
C24: H5 1.08, C13 1.39, C17 1.39
C25: C4 1.36, O8 1.35, C10 1.49
N27: O8 1.39, C9 1.31

Double bond: C19=C21
Aromatic bonds: C4:C9, C4:C25, O8:C25, O8:N27, C9:N27, C11:C14, C11:C22, C13:C14, C13:C24, C17:C22, C17:C24

SMILES: C=C(C)c1cc(Cc2ccccc2)on1

Atoms in the order of the SMILES: C19, C21, C18, C9, C4, C25, C10, C14, C13, C24, C17, C22, C11, O8, N27


atom	x (Å)	y (Å)	z (Å)
C1	-0.61	-0.52	0.41
H2	-0.03	-1.43	0.46
C3	1.39	0.52	-0.52
H4	-1.13	-0.37	1.36
H5	-0.20	1.66	0.11
Br6	-2.06	-0.91	-0.87
O7	2.44	0.39	-0.97
C8	0.19	0.66	0.02

Bonds of each atom but hydrogen, with their lengths:
C1: H2 1.08, H4 1.09, Br6 1.97, C8 1.48
C3: O7 1.15, C8 1.32
Br6: C1 1.97
O7: C3 1.15
C8: C1 1.48, C3 1.32, H5 1.08

Double bonds: C3=O7, C3=C8

SMILES: O=C=CCBr

Atoms in the order of the SMILES: O7, C3, C8, C1, Br6


atom	x (Å)	y (Å)	z (Å)
H1	1.45	1.71	-0.48
C2	-0.31	1.87	-1.69
F3	1.37	-0.89	3.17
C4	-1.07	-0.55	-0.53
C5	-1.52	1.27	-2.05
C6	1.04	-0.60	0.85
F7	0.66	1.04	2.50
H8	-1.36	-1.48	-0.07
H9	1.73	-2.47	1.32
C10	0.14	0.05	-0.17
H11	1.26	-2.30	-0.24
C12	-1.89	0.07	-1.47
H13	-2.83	-0.40	-1.74
H14	-0.01	2.80	-2.14
N15	1.03	-2.05	0.71
H16	2.03	-0.15	0.78
F17	-0.67	-0.65	2.52
H18	-2.16	1.75	-2.78
C19	0.58	-0.27	2.27
C20	0.51	1.25	-0.76

Bonds of each atom but hydrogen, with their lengths:
C2: C5 1.40, H14 1.08, C20 1.39
F3: C19 1.35
C4: H8 1.08, C10 1.40, C12 1.39
C5: C2 1.40, C12 1.38, H18 1.08
C6: C10 1.51, N15 1.46, H16 1.09, C19 1.53
F7: C19 1.33
C10: C4 1.40, C6 1.51, C20 1.39
C12: C4 1.39, C5 1.38, H13 1.09
N15: C6 1.46, H9 1.02, H11 1.01
F17: C19 1.33
C19: F3 1.35, C6 1.53, F7 1.33, F17 1.33
C20: H1 1.08, C2 1.39, C10 1.39

Aromatic bonds: C2:C5, C2:C20, C4:C10, C4:C12, C5:C12, C10:C20

C6 [C@@H]: H16, C10, C19 clockwise seen from N15

SMILES: N[C@@H](c1ccccc1)C(F)(F)F

Atoms in the order of the SMILES: N15, C6, C10, C4, C12, C5, C2, C20, C19, F3, F17, F7